Computed positions (bohr), relaxed molecules. Atoms in the order of the SMILES, hydrogens last

# NCC(=O)C[C@H](O)CC(=O)O

atom	x (bohr)	y (bohr)	z (bohr)
N1	-5.064	2.253	5.099
C2	-2.879	0.809	4.321
C3	-1.049	2.142	2.571
O4	-1.326	4.323	1.939
C5	1.160	0.601	1.592
C6	0.733	-0.007	-1.179
O7	-1.508	-1.467	-1.302
C8	2.963	-1.437	-2.294
C9	2.561	-2.057	-5.035
O10	0.593	-1.830	-6.166
O11	4.669	-2.935	-6.138
H12	-6.126	2.662	3.563
H13	-4.491	3.948	5.775
H14	-1.805	0.205	5.982
H15	-3.469	-0.924	3.369
H16	1.364	-1.158	2.649
H17	2.872	1.725	1.802
H18	0.478	1.768	-2.209
H19	-1.854	-1.726	-3.072
H20	4.711	-0.359	-2.117
H21	3.237	-3.217	-1.284
H22	4.233	-3.322	-7.866

Bonds of each atom but hydrogen, with their lengths:
N1: C2 2.732, H12 1.912, H13 1.913
C2: N1 2.732, C3 2.862, H14 2.068, H15 2.063
C3: C2 2.862, O4 2.288, C5 2.866
O4: C3 2.288
C5: C3 2.866, C6 2.869, H16 2.062, H17 2.059
C6: C5 2.869, O7 2.677, C8 2.874, H18 2.068
O7: C6 2.677, H19 1.822
C8: C6 2.874, C9 2.839, H20 2.061, H21 2.065
C9: C8 2.839, O10 2.281, O11 2.536
O10: C9 2.281
O11: C9 2.536, H22 1.824

Angles: N1–C2–C3 116°, C2–C3–O4 122°, C2–C3–C5 117°, O4–C3–C5 121°, C3–C5–C6 109°, C5–C6–O7 107°, C5–C6–C8 111°, O7–C6–C8 111°, C6–C8–C9 112°, C8–C9–O10 125°, C8–C9–O11 112°, O10–C9–O11 122°

# C[Si](C)(C)/C=N\CC(=O)O

atom	x (bohr)	y (bohr)	z (bohr)
C1	-3.035	1.290	-2.389
Si2	-1.507	-1.465	-0.808
C3	1.172	-2.717	-2.729
C4	-3.879	-4.002	-0.225
C5	-0.371	-0.490	2.472
N6	1.457	0.946	3.136
C7	3.022	2.129	1.215
C8	4.116	4.604	2.189
O9	5.183	6.077	0.837
O10	3.826	4.972	4.669
H11	-3.860	0.694	-4.183
H12	-4.550	2.065	-1.227
H13	-1.706	2.811	-2.790
H14	0.447	-3.538	-4.476
H15	2.190	-4.198	-1.717
H16	2.522	-1.250	-3.242
H17	-4.665	-4.688	-2.002
H18	-3.034	-5.609	0.750
H19	-5.441	-3.311	0.927
H20	-1.423	-1.269	4.071
H21	2.047	2.523	-0.558
H22	4.628	0.903	0.801
H23	2.863	3.526	5.286

Bonds of each atom but hydrogen, with their lengths:
C1: Si2 3.525, H11 2.063, H12 2.061, H13 2.059
Si2: C1 3.525, C3 3.526, C4 3.522, C5 3.605
C3: Si2 3.526, H14 2.062, H15 2.062, H16 2.059
C4: Si2 3.522, H17 2.061, H18 2.061, H19 2.060
C5: Si2 3.605, N6 2.418, H20 2.066
N6: C5 2.418, C7 2.746
C7: N6 2.746, C8 2.876, H21 2.061, H22 2.062
C8: C7 2.876, O9 2.266, O10 2.524
O9: C8 2.266
O10: C8 2.524, H23 1.844

Angles: C1–Si2–C3 111°, C1–Si2–C4 110°, C1–Si2–C5 109°, C3–Si2–C4 110°, C3–Si2–C5 111°, C4–Si2–C5 105°, Si2–C5–N6 130°, C5–N6–C7 120°, N6–C7–C8 111°, C7–C8–O9 122°, C7–C8–O10 114°, O9–C8–O10 123°

# COc1ccc([C@H](N)C(=O)NCS(C)(=O)=O)cc1

atom	x (bohr)	y (bohr)	z (bohr)
C1	-3.228	-6.732	5.442
O2	-4.045	-4.392	4.441
C3	-2.223	-2.733	3.732
C4	0.360	-3.177	3.946
C5	2.062	-1.331	3.145
C6	1.232	0.947	2.144
C7	3.116	2.845	1.135
N8	2.237	5.422	1.582
C9	3.350	2.313	-1.696
O10	4.653	0.596	-2.502
N11	1.878	3.808	-3.176
C12	1.381	3.158	-5.745
S13	-1.524	1.425	-6.054
C14	-0.897	-1.501	-4.585
O15	-1.921	1.011	-8.700
O16	-3.389	2.736	-4.579
C17	-1.371	1.366	1.934
C18	-3.081	-0.449	2.724
H19	-4.930	-7.798	5.847
H20	-2.078	-7.767	4.078
H21	-2.153	-6.465	7.182
H22	1.072	-4.924	4.718
H23	4.068	-1.695	3.290
H24	4.969	2.427	1.944
H25	1.646	5.602	3.391
H26	3.655	6.673	1.310
H27	0.746	5.045	-2.268
H28	2.906	2.003	-6.488
H29	1.098	4.819	-6.927
H30	-0.460	-1.200	-2.600
H31	0.657	-2.419	-5.561
H32	-2.633	-2.586	-4.780
H33	-2.065	3.107	1.120
H34	-5.093	-0.140	2.561

Bonds of each atom but hydrogen, with their lengths:
C1: O2 2.673, H19 2.049, H20 2.063, H21 2.063
O2: C1 2.673, C3 2.564
C3: O2 2.564, C4 2.630, C18 2.640
C4: C3 2.630, C5 2.636, H22 2.038
C5: C4 2.636, C6 2.623, H23 2.044
C6: C5 2.623, C7 2.858, C17 2.645
C7: C6 2.858, N8 2.759, C9 2.890, H24 2.065
N8: C7 2.759, H25 1.912, H26 1.910
C9: C7 2.890, O10 2.301, N11 2.568
O10: C9 2.301
N11: C9 2.568, C12 2.696, H27 1.907
C12: N11 2.696, S13 3.397, H28 2.052, H29 2.058
S13: C12 3.397, C14 3.334, O15 2.707, O16 2.715
C14: S13 3.334, H30 2.055, H31 2.052, H32 2.056
O15: S13 2.707
O16: S13 2.715
C17: C6 2.645, C18 2.616, H33 2.043
C18: C3 2.640, C17 2.616, H34 2.042

Angles: C1–O2–C3 117°, O2–C3–C4 124°, O2–C3–C18 116°, C4–C3–C18 120°, C3–C4–C5 119°, C4–C5–C6 121°, C5–C6–C7 120°, C5–C6–C17 119°, C7–C6–C17 121°, C6–C7–N8 111°, C6–C7–C9 106°, N8–C7–C9 111°, C7–C9–O10 122°, C7–C9–N11 114°, O10–C9–N11 124°, C9–N11–C12 121°, N11–C12–S13 112°, C12–S13–C14 104°, C12–S13–O15 107°, C12–S13–O16 107°, C14–S13–O15 109°, C14–S13–O16 108°, O15–S13–O16 120°, C6–C17–C18 121°, C3–C18–C17 120°